Reaction thermochemistry, calculated (isolated molecules, 298.15 K, ±0.9 kcal/mol)

reaction: heat of reaction (kcal/mol), ΔG (kcal/mol)
- O=Cc1c[nH]c2cc(F)ccc12 + O[N+](=O)[O-] ⇌ O=Cc1c[nH]c2c([N+](=O)[O-])c(F)ccc12 + O: -26.2, -24.5
- O=Cc1c[nH]c2cc(F)ccc12 + CO ⇌ COC(O)c1c[nH]c2cc(F)ccc12: -6.9, 5.5
- O=Cc1c[nH]c2cc([N+](=O)[O-])ccc12 + O[N+](=O)[O-] ⇌ O=Cc1c[nH]c2cc([N+](=O)[O-])cc([N+](=O)[O-])c12 + O: -22.8, -21.4
- O=Cc1c[nH]c2cc([N+](=O)[O-])ccc12 + ClCl ⇌ O=Cc1c[nH]c2c(Cl)c([N+](=O)[O-])ccc12 + Cl: -23.0, -22.5
- O=Cc1ccc2c(-c3ccccc3)c[nH]c2c1 + O[N+](=O)[O-] ⇌ O=Cc1ccc2c(-c3ccccc3)c([N+](=O)[O-])[nH]c2c1 + O: -26.7, -25.3
- O=Cc1ccc2c(-c3ccccc3)c[nH]c2c1 + O[N+](=O)[O-] ⇌ O=Cc1ccc2c(-c3ccccc3[N+](=O)[O-])c[nH]c2c1 + O: -26.7, -24.9
- O=Cc1ccc2c(C(=O)O)c[nH]c2c1 + O[N+](=O)[O-] ⇌ O=Cc1cc2[nH]cc(C(=O)O)c2cc1[N+](=O)[O-] + O: -24.8, -23.4
- O=Cc1ccc2c(C(=O)O)c[nH]c2c1 + CN ⇌ CNC(=O)c1c[nH]c2cc(C=O)ccc12 + O: -4.5, -3.8
- O=Cc1ccc2c(C=O)c[nH]c2c1 + CO ⇌ COC(O)c1c[nH]c2cc(C=O)ccc12: -7.4, 5.2
- O=Cc1ccc2c(C=O)c[nH]c2c1 + NO ⇌ O=Cc1ccc2c(C=NO)c[nH]c2c1 + O: -11.8, -10.2
- O=Cc1ccc2c(Cc3ccccc3)c[nH]c2c1 + OO ⇌ O=C(O)c1ccc2c(Cc3ccccc3)c[nH]c2c1 + O: -86.8, -85.3
- O=Cc1ccc2c(Cc3ccccc3)c[nH]c2c1 + [H][H] ⇌ OCc1ccc2c(Cc3ccccc3)c[nH]c2c1: -12.2, -4.1
- O=Cc1ccc2c(F)c[nH]c2c1 + CO ⇌ COC(O)c1ccc2c(F)c[nH]c2c1: -7.4, 5.1
- O=Cc1ccc2c(F)c[nH]c2c1 + ClCl ⇌ O=Cc1cc2[nH]cc(F)c2cc1Cl + Cl: -26.7, -26.3
- O=[N+]([O-])c1c[nH]c2cc(-c3ccccc3)ccc12 + ClCl ⇌ O=[N+]([O-])c1c(Cl)[nH]c2cc(-c3ccccc3)ccc12 + Cl: -24.1, -23.6
- O=[N+]([O-])c1c[nH]c2cc(-c3ccccc3)ccc12 + ClCl ⇌ O=[N+]([O-])c1c[nH]c2c(Cl)c(-c3ccccc3)ccc12 + Cl: -28.3, -27.8